# Computed bonds broken and formed (gas phase, 298.15 K, bond dissociation enthalpies in kcal/mol, machine-learned potential, ±0.5 kcal/mol)

S=CCc1cccs1 + chlorine (ClCl) -> S=CCl + 2-chloromethylthiophene (ClCc1cccs1); broken C-C in S=CCc1cccs1 69.7, Cl-Cl in chlorine (ClCl) 57.8; formed C-Cl in S=CCl 79.5, C-Cl in 2-chloromethylthiophene (ClCc1cccs1) 68.3; ΔH 127.5 - 147.8 = -20.3 kcal/mol